Enthalpies of homolysis (calculated, isolated molecules, 298.15 K, machine-learned potential, ±0.6 kcal/mol):

**C=Cc1cccc(C(=O)OCCC)c1**

| bond | radicals formed | enthalpy of homolysis (kcal/mol) |
| --- | --- | --- |
| C-C | vinyl radical ([CH]=C) + CCCOC(=O)c1c[c]ccc1 | 116.1 |
| C-C | C=Cc1c[c]ccc1 + CCCO[C]=O | 107.4 |
| C-O | C=Cc1cccc([C]=O)c1 + CCC[O] | 100.6 |
| C-O | C=Cc1cccc(C([O])=O)c1 + [CH2]CC | 89.9 |
| C-C | [CH2]OC(=O)c1cccc(C=C)c1 + ethyl radical ([CH2]C) | 89.2 |
| C-C | [CH2]COC(=O)c1cccc(C=C)c1 + methyl radical ([CH3]) | 90.8 |
| C-H | [CH]=Cc1cccc(C(=O)OCCC)c1 + hydrogen atom ([H]) | 110.9 |
| C-H | C=[C]c1cccc(C(=O)OCCC)c1 + hydrogen atom ([H]) | 103.7 |
| C-H | C=Cc1[c]ccc(C(=O)OCCC)c1 + hydrogen atom ([H]) | 112.3 |
| C-H | C=Cc1c[c]cc(C(=O)OCCC)c1 + hydrogen atom ([H]) | 112.9 |
| C-H | C=Cc1cc[c]c(C(=O)OCCC)c1 + hydrogen atom ([H]) | 114.0 |
| C-H | C=Cc1cccc(C(=O)O[CH]CC)c1 + hydrogen atom ([H]) | 98.0 |
| C-H | C=Cc1cccc(C(=O)OC[CH]C)c1 + hydrogen atom ([H]) | 99.5 |
| C-H | [CH2]CCOC(=O)c1cccc(C=C)c1 + hydrogen atom ([H]) | 101.9 |
| C-H | C=Cc1[c]c(C(=O)OCCC)ccc1 + hydrogen atom ([H]) | 113.0 |

**C=Cc1cccc(C(=O)OCCN)c1**

| bond | radicals formed | enthalpy of homolysis (kcal/mol) |
| --- | --- | --- |
| C-C | vinyl radical ([CH]=C) + NCCOC(=O)c1c[c]ccc1 | 116.1 |
| C-C | C=Cc1c[c]ccc1 + NCCO[C]=O | 107.3 |
| C-O | C=Cc1cccc([C]=O)c1 + NCC[O] | 100.3 |
| C-O | C=Cc1cccc(C([O])=O)c1 + [CH2]CN | 90.3 |
| C-C | [CH2]OC(=O)c1cccc(C=C)c1 + [CH2]N | 82.7 |
| C-N | [CH2]COC(=O)c1cccc(C=C)c1 + amino radical ([NH2]) | 86.9 |
| C-H | [CH]=Cc1cccc(C(=O)OCCN)c1 + hydrogen atom ([H]) | 112.0 |
| C-H | C=[C]c1cccc(C(=O)OCCN)c1 + hydrogen atom ([H]) | 103.6 |
| C-H | C=Cc1[c]ccc(C(=O)OCCN)c1 + hydrogen atom ([H]) | 113.0 |
| C-H | C=Cc1c[c]cc(C(=O)OCCN)c1 + hydrogen atom ([H]) | 112.9 |
| C-H | C=Cc1cc[c]c(C(=O)OCCN)c1 + hydrogen atom ([H]) | 113.7 |
| C-H | C=Cc1cccc(C(=O)O[CH]CN)c1 + hydrogen atom ([H]) | 98.0 |
| C-H | C=Cc1cccc(C(=O)OC[CH]N)c1 + hydrogen atom ([H]) | 89.1 |
| N-H | C=Cc1cccc(C(=O)OCC[NH])c1 + hydrogen atom ([H]) | 100.7 |
| C-H | C=Cc1[c]c(C(=O)OCCN)ccc1 + hydrogen atom ([H]) | 114.3 |

**C=Cc1cccc(C(=O)OCCl)c1**

| bond | radicals formed | enthalpy of homolysis (kcal/mol) |
| --- | --- | --- |
| C-C | vinyl radical ([CH]=C) + O=C(OCCl)c1c[c]ccc1 | 116.2 |
| C-C | C=Cc1c[c]ccc1 + O=[C]OCCl | 108.5 |
| C-O | C=Cc1cccc([C]=O)c1 + [O]CCl | 96.8 |
| C-O | C=Cc1cccc(C([O])=O)c1 + [CH2]Cl | 86.0 |
| C-Cl | [CH2]OC(=O)c1cccc(C=C)c1 + chlorine atom ([Cl]) | 82.1 |
| C-H | [CH]=Cc1cccc(C(=O)OCCl)c1 + hydrogen atom ([H]) | 112.1 |
| C-H | C=[C]c1cccc(C(=O)OCCl)c1 + hydrogen atom ([H]) | 104.9 |
| C-H | C=Cc1[c]ccc(C(=O)OCCl)c1 + hydrogen atom ([H]) | 113.1 |
| C-H | C=Cc1c[c]cc(C(=O)OCCl)c1 + hydrogen atom ([H]) | 113.2 |
| C-H | C=Cc1cc[c]c(C(=O)OCCl)c1 + hydrogen atom ([H]) | 115.2 |
| C-H | C=Cc1cccc(C(=O)O[CH]Cl)c1 + hydrogen atom ([H]) | 98.1 |
| C-H | C=Cc1[c]c(C(=O)OCCl)ccc1 + hydrogen atom ([H]) | 113.2 |

**C=Cc1cccc(C(=O)OCNC(C)=O)c1**

| bond | radicals formed | enthalpy of homolysis (kcal/mol) |
| --- | --- | --- |
| C-C | vinyl radical ([CH]=C) + CC(=O)NCOC(=O)c1c[c]ccc1 | 116.2 |
| C-C | C=Cc1c[c]ccc1 + CC(=O)NCO[C]=O | 108.6 |
| C-O | C=Cc1cccc([C]=O)c1 + CC(=O)NC[O] | 101.7 |
| C-O | C=Cc1cccc(C([O])=O)c1 + [CH2]NC(C)=O | 86.9 |
| C-N | [CH2]OC(=O)c1cccc(C=C)c1 + CC([NH])=O | 99.1 |
| C-N | C=Cc1cccc(C(=O)OC[NH])c1 + acetyl radical (C[C]=O) | 98.9 |
| C-C | C=Cc1cccc(C(=O)OCN[C]=O)c1 + methyl radical ([CH3]) | 89.3 |
| C-H | [CH]=Cc1cccc(C(=O)OCNC(C)=O)c1 + hydrogen atom ([H]) | 111.0 |
| C-H | C=[C]c1cccc(C(=O)OCNC(C)=O)c1 + hydrogen atom ([H]) | 103.7 |
| C-H | C=Cc1[c]ccc(C(=O)OCNC(C)=O)c1 + hydrogen atom ([H]) | 113.1 |
| C-H | C=Cc1c[c]cc(C(=O)OCNC(C)=O)c1 + hydrogen atom ([H]) | 113.0 |
| C-H | C=Cc1cc[c]c(C(=O)OCNC(C)=O)c1 + hydrogen atom ([H]) | 114.4 |
| C-H | C=Cc1cccc(C(=O)O[CH]NC(C)=O)c1 + hydrogen atom ([H]) | 99.4 |
| N-H | C=Cc1cccc(C(=O)OC[N]C(C)=O)c1 + hydrogen atom ([H]) | 110.8 |
| C-H | [CH2]C(=O)NCOC(=O)c1cccc(C=C)c1 + hydrogen atom ([H]) | 98.4 |
| C-H | C=Cc1[c]c(C(=O)OCNC(C)=O)ccc1 + hydrogen atom ([H]) | 114.2 |

**C=Cc1cccc(C(=O)OCOC(C)=O)c1**

| bond | radicals formed | enthalpy of homolysis (kcal/mol) |
| --- | --- | --- |
| C-C | vinyl radical ([CH]=C) + CC(=O)OCOC(=O)c1c[c]ccc1 | 116.2 |
| C-C | C=Cc1c[c]ccc1 + CC(=O)OCO[C]=O | 108.1 |
| C-O | C=Cc1cccc([C]=O)c1 + CC(=O)OC[O] | 97.1 |
| C-O | C=Cc1cccc(C([O])=O)c1 + [CH2]OC(C)=O | 90.1 |
| C-O | [CH2]OC(=O)c1cccc(C=C)c1 + CC([O])=O | 89.6 |
| C-O | C=Cc1cccc(C(=O)OC[O])c1 + acetyl radical (C[C]=O) | 96.8 |
| C-C | C=Cc1cccc(C(=O)OCO[C]=O)c1 + methyl radical ([CH3]) | 95.4 |
| C-H | [CH]=Cc1cccc(C(=O)OCOC(C)=O)c1 + hydrogen atom ([H]) | 110.9 |
| C-H | C=[C]c1cccc(C(=O)OCOC(C)=O)c1 + hydrogen atom ([H]) | 103.7 |
| C-H | C=Cc1[c]ccc(C(=O)OCOC(C)=O)c1 + hydrogen atom ([H]) | 112.3 |
| C-H | C=Cc1c[c]cc(C(=O)OCOC(C)=O)c1 + hydrogen atom ([H]) | 113.0 |
| C-H | C=Cc1cc[c]c(C(=O)OCOC(C)=O)c1 + hydrogen atom ([H]) | 114.4 |
| C-H | C=Cc1cccc(C(=O)O[CH]OC(C)=O)c1 + hydrogen atom ([H]) | 100.7 |
| C-H | [CH2]C(=O)OCOC(=O)c1cccc(C=C)c1 + hydrogen atom ([H]) | 98.5 |
| C-H | C=Cc1[c]c(C(=O)OCOC(C)=O)ccc1 + hydrogen atom ([H]) | 114.3 |

**C=Cc1cccc(C(=O)OCS(C)(=O)=O)c1**

| bond | radicals formed | enthalpy of homolysis (kcal/mol) |
| --- | --- | --- |
| C-C | vinyl radical ([CH]=C) + CS(=O)(=O)COC(=O)c1c[c]ccc1 | 116.5 |
| C-C | C=Cc1c[c]ccc1 + CS(=O)(=O)CO[C]=O | 109.6 |
| C-O | C=Cc1cccc([C]=O)c1 + CS(=O)(=O)C[O] | 100.5 |
| C-O | C=Cc1cccc(C([O])=O)c1 + [CH2]S(C)(=O)=O | 87.9 |
| C-S | [CH2]OC(=O)c1cccc(C=C)c1 + C[S](=O)=O | 67.1 |
| C-S | C=Cc1cccc(C(=O)OC[S](=O)=O)c1 + methyl radical ([CH3]) | 72.0 |
| C-H | [CH]=Cc1cccc(C(=O)OCS(C)(=O)=O)c1 + hydrogen atom ([H]) | 111.2 |
| C-H | C=[C]c1cccc(C(=O)OCS(C)(=O)=O)c1 + hydrogen atom ([H]) | 103.8 |
| C-H | C=Cc1[c]ccc(C(=O)OCS(C)(=O)=O)c1 + hydrogen atom ([H]) | 113.2 |
| C-H | C=Cc1c[c]cc(C(=O)OCS(C)(=O)=O)c1 + hydrogen atom ([H]) | 113.3 |
| C-H | C=Cc1cc[c]c(C(=O)OCS(C)(=O)=O)c1 + hydrogen atom ([H]) | 114.6 |
| C-H | C=Cc1cccc(C(=O)O[CH]S(C)(=O)=O)c1 + hydrogen atom ([H]) | 98.8 |
| C-H | [CH2]S(=O)(=O)COC(=O)c1cccc(C=C)c1 + hydrogen atom ([H]) | 104.4 |
| C-H | C=Cc1[c]c(C(=O)OCS(C)(=O)=O)ccc1 + hydrogen atom ([H]) | 113.5 |